Computed conformers (isolated molecules, atoms numbered as in the SMILES, hydrogens last, ±0.4 kJ/mol)

C#CC/C=C/C=C\[C@H]1CO1:

conformer	shape	energy above the lowest (kJ/mol)
1	C2-C3-C4-C5 0°; C4-C5-C6-C7 -180°; C6-C7-C8-C9 150°	0.00
2	C2-C3-C4-C5 -124°; C4-C5-C6-C7 -179°; C6-C7-C8-C9 151°	3.46
3	C2-C3-C4-C5 124°; C4-C5-C6-C7 -178°; C6-C7-C8-C9 147°	3.74
4	C2-C3-C4-C5 125°; C4-C5-C6-C7 -179°; C6-C7-C8-C9 -79°	7.65
5	C2-C3-C4-C5 -125°; C4-C5-C6-C7 -179°; C6-C7-C8-C9 -81°	7.82

C#CC/C=C\C=C/[C@H]1CO1:

conformer	shape	energy above the lowest (kJ/mol)
1	C2-C3-C4-C5 126°; C4-C5-C6-C7 180°; C6-C7-C8-C9 150°	0.00
2	C2-C3-C4-C5 -125°; C4-C5-C6-C7 -177°; C6-C7-C8-C9 147°	0.18
3	C2-C3-C4-C5 122°; C4-C5-C6-C7 -54°; C6-C7-C8-C9 141°	2.00
4	C2-C3-C4-C5 -132°; C4-C5-C6-C7 -53°; C6-C7-C8-C9 142°	4.87

C#CC/C=C/C=C/CN:

conformer	shape	energy above the lowest (kJ/mol)
1	C2-C3-C4-C5 0°; C4-C5-C6-C7 180°; C6-C7-C8-N9 -124°; C7-C8-N9-H19 -177°	0.00
2	C2-C3-C4-C5 0°; C4-C5-C6-C7 180°; C6-C7-C8-N9 116°; C7-C8-N9-H19 -53°	0.02
3	C2-C3-C4-C5 0°; C4-C5-C6-C7 -180°; C6-C7-C8-N9 0°; C7-C8-N9-H19 58°	0.23
4	C2-C3-C4-C5 0°; C4-C5-C6-C7 180°; C6-C7-C8-N9 -6°; C7-C8-N9-H19 -67°	1.19
5	C2-C3-C4-C5 -122°; C4-C5-C6-C7 -179°; C6-C7-C8-N9 125°; C7-C8-N9-H19 -66°	2.23

C#CC/C=C/C=C\CN:

conformer	shape	energy above the lowest (kJ/mol)
1	C2-C3-C4-C5 0°; C4-C5-C6-C7 -180°; C6-C7-C8-N9 -124°; C7-C8-N9-H19 66°	0.00
2	C2-C3-C4-C5 -123°; C4-C5-C6-C7 -179°; C6-C7-C8-N9 111°; C7-C8-N9-H19 -54°	3.20
3	C2-C3-C4-C5 -122°; C4-C5-C6-C7 -178°; C6-C7-C8-N9 -126°; C7-C8-N9-H19 66°	3.35
4	C2-C3-C4-C5 -1°; C4-C5-C6-C7 180°; C6-C7-C8-N9 -129°; C7-C8-N9-H19 -177°	6.02
5	C2-C3-C4-C5 2°; C4-C5-C6-C7 -179°; C6-C7-C8-N9 -26°; C7-C8-N9-H19 -177°	9.36

C#CC/C=C\C=C/CN:

conformer	shape	energy above the lowest (kJ/mol)
1	C2-C3-C4-C5 -126°; C4-C5-C6-C7 -177°; C6-C7-C8-N9 -126°; C7-C8-N9-H19 -176°	0.00
2	C2-C3-C4-C5 -122°; C4-C5-C6-C7 -180°; C6-C7-C8-N9 -116°; C7-C8-N9-H19 55°	0.10
3	C2-C3-C4-C5 -123°; C4-C5-C6-C7 180°; C6-C7-C8-N9 130°; C7-C8-N9-H19 175°	0.23
4	C2-C3-C4-C5 122°; C4-C5-C6-C7 -54°; C6-C7-C8-N9 -134°; C7-C8-N9-H19 -176°	4.10
5	C2-C3-C4-C5 -117°; C4-C5-C6-C7 63°; C6-C7-C8-N9 -128°; C7-C8-N9-H19 -168°	5.24

C#CC/C=C\C=C/COC:

conformer	shape	energy above the lowest (kJ/mol)
1	C2-C3-C4-C5 -120°; C4-C5-C6-C7 -178°; C6-C7-C8-O9 -119°; C7-C8-O9-C10 72°	0.00
2	C2-C3-C4-C5 -125°; C4-C5-C6-C7 -177°; C6-C7-C8-O9 -124°; C7-C8-O9-C10 72°	0.00
3	C2-C3-C4-C5 -120°; C4-C5-C6-C7 179°; C6-C7-C8-O9 123°; C7-C8-O9-C10 -71°	0.30
4	C2-C3-C4-C5 -128°; C4-C5-C6-C7 178°; C6-C7-C8-O9 143°; C7-C8-O9-C10 177°	1.09
5	C2-C3-C4-C5 128°; C4-C5-C6-C7 174°; C6-C7-C8-O9 145°; C7-C8-O9-C10 177°	1.23